# Computed conformers (gas phase, atoms numbered as in the SMILES, hydrogens last, from a machine-learned potential, ±0.4 kJ/mol)

## C=C[C@@H](O/C=C\c1ccc(Cl)cc1)C(=O)OC

conformer: shape | ΔE (kJ/mol)
1: C1-C2-C3-O4 -7°; C2-C3-O4-C5 -77°; C3-O4-C5-C6 177°; C5-C6-C7-C8 3°; C2-C3-C14-O15 -111° | 0.00
2: C1-C2-C3-O4 3°; C2-C3-O4-C5 -163°; C3-O4-C5-C6 -161°; C5-C6-C7-C8 11°; C2-C3-C14-O15 71° | 0.20
3: C1-C2-C3-O4 3°; C2-C3-O4-C5 -165°; C3-O4-C5-C6 -165°; C5-C6-C7-C8 -171°; C2-C3-C14-O15 75° | 0.34
4: C1-C2-C3-O4 -11°; C2-C3-O4-C5 -174°; C3-O4-C5-C6 167°; C5-C6-C7-C8 -5°; C2-C3-C14-O15 -111° | 2.58
5: C1-C2-C3-O4 127°; C2-C3-O4-C5 -175°; C3-O4-C5-C6 -174°; C5-C6-C7-C8 179°; C2-C3-C14-O15 106° | 3.28

## C#C/C(C)=C/[S@@](C)=O

conformer: shape; ΔE (kJ/mol)
1: C3-C5-S6-C7 118°; 0.00
2: C3-C5-S6-C7 -123°; 2.31
3: C3-C5-S6-C7 -170°; 4.92

## C#C/C(C)=C\[S@@](C)=O

1: C3-C5-S6-C7 88°; 0.00
2: C3-C5-S6-C7 -81°; 13.81

## C=CCC(=O)/C=C/S(C)(=O)=O

conformer: shape | ΔE (kJ/mol)
1: C1-C2-C3-C4 112°; C2-C3-C4-O5 108°; C3-C4-C6-C7 -178°; C6-C7-S8-C9 115° | 0.00
2: C1-C2-C3-C4 111°; C2-C3-C4-O5 111°; C3-C4-C6-C7 177°; C6-C7-S8-C9 -119° | 0.48
3: C1-C2-C3-C4 126°; C2-C3-C4-O5 97°; C3-C4-C6-C7 4°; C6-C7-S8-C9 -114° | 2.78
4: C1-C2-C3-C4 -20°; C2-C3-C4-O5 110°; C3-C4-C6-C7 -172°; C6-C7-S8-C9 119° | 3.20

## O=C(C[C@@H]1CCCc2ncccc21)[C@@H]1CCc2ccnnc2C1

1: O1-C2-C3-C4 72°; C2-C3-C4-C5 -178°; O1-C2-C14-C15 101° | 0.00
2: O1-C2-C3-C4 -20°; C2-C3-C4-C5 -68°; O1-C2-C14-C15 93° | 1.08
3: O1-C2-C3-C4 -114°; C2-C3-C4-C5 55°; O1-C2-C14-C15 11° | 2.34
4: O1-C2-C3-C4 -12°; C2-C3-C4-C5 -70°; O1-C2-C14-C15 10° | 2.43
5: O1-C2-C3-C4 -110°; C2-C3-C4-C5 60°; O1-C2-C14-C15 4° | 2.58

## CS(=O)(=O)COCC(F)(F)F

1: C1-S2-C5-O6 60°; S2-C5-O6-C7 85°; C5-O6-C7-C8 92°; O6-C7-C8-F9 59° | 0.00
2: C1-S2-C5-O6 59°; S2-C5-O6-C7 83°; C5-O6-C7-C8 174°; O6-C7-C8-F9 180° | 1.35
3: C1-S2-C5-O6 -53°; S2-C5-O6-C7 -170°; C5-O6-C7-C8 -172°; O6-C7-C8-F9 -180° | 15.04
4: C1-S2-C5-O6 55°; S2-C5-O6-C7 130°; C5-O6-C7-C8 -83°; O6-C7-C8-F9 67° | 16.61